Bond dissociation enthalpies (calculated, gas phase, 298.15 K, machine-learned potential, ±0.02 eV)

CC(C)(C)C(=CC1CCC1)C1CC1

| bond | radicals formed | bond dissociation enthalpy (eV) |
| --- | --- | --- |
| C-H | CC(C)(C)C(=CC1CCC1)C1[CH]C1 + hydrogen atom, [H] | 4.671 |
| C-H | CC(C)(C)C(=[C]C1CCC1)C1CC1 + hydrogen atom, [H] | 4.573 |
| C-C | CC(C)(C)[C]=CC1CCC1 + [CH]1CC1 | 4.461 |
| C-H | [CH2]C(C)(C)C(=CC1CCC1)C1CC1 + hydrogen atom, [H] | 4.416 |
| C-H | CC(C)(C)C(=CC1[CH]CC1)C1CC1 + hydrogen atom, [H] | 4.359 |
| C-H | CC(C)(C)C(=CC1C[CH]C1)C1CC1 + hydrogen atom, [H] | 4.348 |
| C-C | [CH]=C(C1CC1)C(C)(C)C + [CH]1CCC1 | 4.270 |
| C-H | CC(C)(C)C(=CC1CCC1)[C]1CC1 + hydrogen atom, [H] | 4.006 |
| C-C | tert-butyl radical, C[C](C)C + [C](=CC1CCC1)C1CC1 | 3.884 |
| C-H | CC(C)(C)C(=C[C]1CCC1)C1CC1 + hydrogen atom, [H] | 3.680 |
| C-C | methyl radical, [CH3] + C[C](C)C(=CC1CCC1)C1CC1 | 3.113 |

COC(=O)C1CCN(C(C)C)C1

| bond | radicals formed | bond dissociation enthalpy (eV) |
| --- | --- | --- |
| C-H | [CH2]C(C)N1CCC(C(=O)OC)C1 + hydrogen atom, [H] | 4.415 |
| C-O | methoxy radical, C[O] + CC(C)N1CCC([C]=O)C1 | 4.340 |
| C-H | [CH2]OC(=O)C1CCN(C(C)C)C1 + hydrogen atom, [H] | 4.305 |
| C-H | COC(=O)C1[CH]CN(C(C)C)C1 + hydrogen atom, [H] | 4.265 |
| C-H | COC(=O)C1CCN([C](C)C)C1 + hydrogen atom, [H] | 3.992 |
| C-H | COC(=O)C1C[CH]N(C(C)C)C1 + hydrogen atom, [H] | 3.963 |
| C-C | CO[C]=O + CC(C)N1C[CH]CC1 | 3.953 |
| C-H | COC(=O)C1[CH]N(C(C)C)CC1 + hydrogen atom, [H] | 3.900 |
| C-H | COC(=O)[C]1CCN(C(C)C)C1 + hydrogen atom, [H] | 3.883 |
| C-O | methyl radical, [CH3] + CC(C)N1CCC(C([O])=O)C1 | 3.763 |
| C-C | C[CH]N1CCC(C(=O)OC)C1 + methyl radical, [CH3] | 3.580 |
| C-N | COC(=O)C1CC[N]C1 + isopropyl radical, C[CH]C | 3.354 |

C=Cc1ccc(N)o1

| bond | radicals formed | bond dissociation enthalpy (eV) |
| --- | --- | --- |
| C-C | vinyl radical, [CH]=C + Nc1cc[c]o1 | 5.528 |
| C-H | C=Cc1c[c]c(N)o1 + hydrogen atom, [H] | 5.230 |
| C-H | C=Cc1[c]cc(N)o1 + hydrogen atom, [H] | 5.184 |
| C-H | [CH]=Cc1ccc(N)o1 + hydrogen atom, [H] | 4.887 |
| C-N | C=Cc1cc[c]o1 + amino radical, [NH2] | 4.835 |
| C-H | C=[C]c1ccc(N)o1 + hydrogen atom, [H] | 4.496 |
| N-H | C=Cc1ccc([NH])o1 + hydrogen atom, [H] | 3.268 |

O=CCCCc1ccc(F)cc1

| bond | radicals formed | bond dissociation enthalpy (eV) |
| --- | --- | --- |
| C-F | O=CCCCc1cc[c]cc1 + fluorine atom, [F] | 5.488 |
| C-H | O=CCCCc1c[c]c(F)cc1 + hydrogen atom, [H] | 4.984 |
| C-H | O=CCCCc1[c]cc(F)cc1 + hydrogen atom, [H] | 4.885 |
| C-C | [CH2]CCC=O + Fc1cc[c]cc1 | 4.510 |
| C-H | O=CC[CH]Cc1ccc(F)cc1 + hydrogen atom, [H] | 4.314 |
| C-H | O=C[CH]CCc1ccc(F)cc1 + hydrogen atom, [H] | 3.951 |
| C-H | O=[C]CCCc1ccc(F)cc1 + hydrogen atom, [H] | 3.873 |
| C-H | O=CCC[CH]c1ccc(F)cc1 + hydrogen atom, [H] | 3.844 |
| C-C | formyl radical, [CH]=O + [CH2]CCc1ccc(F)cc1 | 3.655 |
| C-C | [CH2]C=O + [CH2]Cc1ccc(F)cc1 | 3.628 |
| C-C | [CH2]CC=O + [CH2]c1ccc(F)cc1 | 3.372 |

NCc1cc(Cl)n[nH]1

| bond | radicals formed | bond dissociation enthalpy (eV) |
| --- | --- | --- |
| C-H | NCc1[c]c(Cl)n[nH]1 + hydrogen atom, [H] | 5.282 |
| C-C | [CH2]N + Clc1c[c][nH]n1 | 4.547 |
| N-H | NCC1=CC(Cl)=N[N]1 + hydrogen atom, [H] | 4.508 |
| N-H | [NH]Cc1cc(Cl)n[nH]1 + hydrogen atom, [H] | 4.354 |
| C-Cl | NCc1c[c]n[nH]1 + chlorine atom, [Cl] | 4.333 |
| C-H | N[CH]c1cc(Cl)n[nH]1 + hydrogen atom, [H] | 3.629 |
| C-N | amino radical, [NH2] + [CH2]c1cc(Cl)n[nH]1 | 3.250 |

CC(C)C=CC[SiH3]

| bond | radicals formed | bond dissociation enthalpy (eV) |
| --- | --- | --- |
| C-H | CC(C)[C]=CC[SiH3] + hydrogen atom, [H] | 4.712 |
| C-H | CC(C)C=[C]C[SiH3] + hydrogen atom, [H] | 4.643 |
| C-H | [CH2]C(C)C=CC[SiH3] + hydrogen atom, [H] | 4.420 |
| C-C | isopropyl radical, C[CH]C + [CH]=CC[SiH3] | 4.314 |
| C-C | [CH]=CC(C)C + [CH2][SiH3] | 4.292 |
| Si-H | CC(C)C=CC[SiH2] + hydrogen atom, [H] | 3.992 |
| C-H | CC(C)C=C[CH][SiH3] + hydrogen atom, [H] | 3.685 |
| C-H | C[C](C)C=CC[SiH3] + hydrogen atom, [H] | 3.581 |
| C-C | methyl radical, [CH3] + C[CH]C=CC[SiH3] | 3.203 |
| C-Si | [CH2]C=CC(C)C + [SiH3] | 3.136 |